**Proton affinities (computed, gas phase, 298.15 K, machine-learned potential, ±1.9 kJ/mol)**

**CCCPBr**

ion formed,atom,proton affinity (kJ/mol)
CCC[PH2+]Br,P,849

**C=CC1CCCC(S)O1**

ion formed,atom,proton affinity (kJ/mol)
C=CC1CCCC(S)[OH+]1,O,845
C=CC1CCCC([SH2+])O1,S,809

**CC(C)CSCCN**

ion formed,atom,proton affinity (kJ/mol)
CC(C)CSCC[NH3+],N,935
CC(C)C[SH+]CCN,S,892

**FC(F)(F)OC=CBr**

ion formed,atom,proton affinity (kJ/mol)
FC(F)(F)[OH+]C=CBr,O,670